## Tautomers, calculated (isolated molecules, 298.15 K, ±0.02 eV)

tautomer A,tautomer B,ΔH (A to B) (eV),ΔG (A to B) (eV),B at equilibrium (%)
CCCNC(O)C(=N)C(=O)OC,CCCNC(=O)C(N)C(=O)OC,-1.042,-1.034,>99
CCCNC(O)=C(N)C(=O)OC,CCCNC(=O)C(N)C(=O)OC,-0.321,-0.348,>99
CCCN=C(O)C(N)=C(O)OC,CCCNC(=O)C(N)C(=O)OC,-0.872,-0.890,>99
CCCNC(=O)C(=N)C(O)OC,CCCNC(=O)C(N)C(=O)OC,-0.810,-0.812,>99